**Electron affinities of radicals (calculated, isolated molecules, 298.15 K, ±1.7 kJ/mol)**

radical   anion      electron affinity (kJ/mol)
[S]CSCBr  [S-]CSCBr  260.7
OCSC[S]   OCSC[S-]   263.7
[O]CSCO   [O-]CSCO   285.2